## Reaction thermochemistry, computed (gas phase, 298.15 K, from a machine-learned potential, ±0.7 kcal/mol)

reaction: type; heat of reaction (kcal/mol); Gibbs energy of reaction (kcal/mol)
CCN1CCC(CO)CC1 ⇌ C=C1CCN(CC)CC1 + O: loss of water; 7.0; -3.9
CCN1CCC(CO)CC1 + C ⇌ CC + CN1CCC(CO)CC1: exchange of groups with methane; 3.3; 2.6
CCN1CCC(CO)CC1 + ClCl ⇌ OCC1CCN(CCCl)CC1 + Cl: chlorination of a saturated carbon; -28.1; -27.7
CCN1CCC(CO)CC1 ⇌ CCN1CCC(C=O)CC1 + [H][H]: loss of hydrogen from the alcohol; 17.1; 8.3
Oc1ccc2cccc(O)c2c1 + O[N+](=O)[O-] ⇌ O=[N+]([O-])c1c(O)ccc2cccc(O)c12 + O: nitration of the aromatic ring with nitric acid; -27.1; -24.6
Oc1ccc2cccc(O)c2c1 + O[N+](=O)[O-] ⇌ O=[N+]([O-])c1cc(O)cc2c(O)cccc12 + O: nitration of the aromatic ring with nitric acid; -26.1; -24.8
Oc1ccc2cccc(O)c2c1 + ClCl ⇌ Oc1ccc2ccc(Cl)c(O)c2c1 + Cl: chlorination of the aromatic ring; -31.0; -30.4
Oc1ccc2cccc(O)c2c1 + ClCl ⇌ Oc1cc2c(O)cccc2cc1Cl + Cl: chlorination of the aromatic ring; -29.8; -29.2